Calculated reaction enthalpies from bond strengths (isolated molecules, 298.15 K, bond dissociation enthalpies in kJ/mol, machine-learned potential, ±2 kJ/mol):

COC(=O)COC(C)=O + water (O) → methyl hydroperoxide (COO) + CC(=O)OCC=O; broken O-C in COC(=O)COC(C)=O 420.4, O-H in water (O) 496.4; formed O-O in methyl hydroperoxide (COO) 184.3, C-H in CC(=O)OCC=O 374.7; ΔH 916.8 - 559.0 = 357.8 kJ/mol